**Bond dissociation enthalpies, computed (isolated molecules, 298.15 K, ±2 kJ/mol)**

CC(C)c1ccc(C(C)(C)C)cn1:

bond	radicals formed	bond dissociation enthalpy (kJ/mol)
C-C	methyl radical, [CH3] + C[CH]c1ccc(C(C)(C)C)cn1	322.8
C-C	isopropyl radical, C[CH]C + CC(C)(C)c1cc[c]nc1	409.6
C-C	CC(C)c1cc[c]cn1 + tert-butyl radical, C[C](C)C	415.3
C-C	C[C](C)c1ccc(C(C)C)nc1 + methyl radical, [CH3]	322.0
C-H	[CH2]C(C)c1ccc(C(C)(C)C)cn1 + hydrogen atom, [H]	428.0
C-H	C[C](C)c1ccc(C(C)(C)C)cn1 + hydrogen atom, [H]	363.2
C-H	CC(C)c1[c]cc(C(C)(C)C)cn1 + hydrogen atom, [H]	470.1
C-H	CC(C)c1c[c]c(C(C)(C)C)cn1 + hydrogen atom, [H]	462.7
C-H	[CH2]C(C)(C)c1ccc(C(C)C)nc1 + hydrogen atom, [H]	428.2
C-H	CC(C)c1ccc(C(C)(C)C)[c]n1 + hydrogen atom, [H]	438.8

CC(C)c1ccc(C(C)(C)C)nc1:

bond	radicals formed	bond dissociation enthalpy (kJ/mol)
C-C	methyl radical, [CH3] + C[CH]c1ccc(C(C)(C)C)nc1	318.9
C-C	isopropyl radical, C[CH]C + CC(C)(C)c1cc[c]cn1	424.5
C-C	CC(C)c1cc[c]nc1 + tert-butyl radical, C[C](C)C	400.1
C-C	C[C](C)c1ccc(C(C)C)cn1 + methyl radical, [CH3]	316.6
C-H	[CH2]C(C)c1ccc(C(C)(C)C)nc1 + hydrogen atom, [H]	423.5
C-H	C[C](C)c1ccc(C(C)(C)C)nc1 + hydrogen atom, [H]	366.2
C-H	CC(C)c1[c]cc(C(C)(C)C)nc1 + hydrogen atom, [H]	462.6
C-H	CC(C)c1c[c]c(C(C)(C)C)nc1 + hydrogen atom, [H]	464.6
C-H	[CH2]C(C)(C)c1ccc(C(C)C)cn1 + hydrogen atom, [H]	426.1
C-H	CC(C)c1[c]nc(C(C)(C)C)cc1 + hydrogen atom, [H]	440.0

CC(C)c1ccc(C(F)(F)F)nc1:

bond	radicals formed	bond dissociation enthalpy (kJ/mol)
C-C	methyl radical, [CH3] + C[CH]c1ccc(C(F)(F)F)nc1	322.2
C-C	isopropyl radical, C[CH]C + FC(F)(F)c1cc[c]cn1	429.4
C-C	CC(C)c1cc[c]nc1 + F[C](F)F	438.6
C-F	CC(C)c1ccc([C](F)F)nc1 + fluorine atom, [F]	499.4
C-H	[CH2]C(C)c1ccc(C(F)(F)F)nc1 + hydrogen atom, [H]	425.6
C-H	C[C](C)c1ccc(C(F)(F)F)nc1 + hydrogen atom, [H]	362.6
C-H	CC(C)c1[c]cc(C(F)(F)F)nc1 + hydrogen atom, [H]	468.7
C-H	CC(C)c1c[c]c(C(F)(F)F)nc1 + hydrogen atom, [H]	477.4
C-H	CC(C)c1[c]nc(C(F)(F)F)cc1 + hydrogen atom, [H]	451.8

CC(C)c1ccc(C(N)=O)cn1:

bond	radicals formed	bond dissociation enthalpy (kJ/mol)
C-C	methyl radical, [CH3] + C[CH]c1ccc(C(N)=O)cn1	317.4
C-C	isopropyl radical, C[CH]C + NC(=O)c1cc[c]nc1	409.8
C-C	CC(C)c1cc[c]cn1 + N[C]=O	420.8
C-N	CC(C)c1ccc([C]=O)cn1 + amino radical, [NH2]	408.8
C-H	[CH2]C(C)c1ccc(C(N)=O)cn1 + hydrogen atom, [H]	427.4
C-H	C[C](C)c1ccc(C(N)=O)cn1 + hydrogen atom, [H]	355.8
C-H	CC(C)c1[c]cc(C(N)=O)cn1 + hydrogen atom, [H]	469.8
C-H	CC(C)c1c[c]c(C(N)=O)cn1 + hydrogen atom, [H]	459.5
N-H	CC(C)c1ccc(C([NH])=O)cn1 + hydrogen atom, [H]	461.3
C-H	CC(C)c1ccc(C(N)=O)[c]n1 + hydrogen atom, [H]	432.3